Bond dissociation enthalpy by substituent (computed, gas phase, 298.15 K, ±3 kJ/mol)

{"substituent": "tert-butyl", "molecule": "CC(=O)Oc1cccc(C(=O)NCC(C)(C)C)c1", "product": "CC(=O)Oc1[c]c(C(=O)NCC(C)(C)C)ccc1 + [H]", "bond_dissociation_enthalpy_kj_per_mol": 462.4}
{"substituent": "methoxy", "molecule": "COCNC(=O)c1cccc(OC(C)=O)c1", "product": "COCNC(=O)c1[c]c(OC(C)=O)ccc1 + [H]", "bond_dissociation_enthalpy_kj_per_mol": 461.3}
{"substituent": "isopropyl", "molecule": "CC(=O)Oc1cccc(C(=O)NCC(C)C)c1", "product": "CC(=O)Oc1[c]c(C(=O)NCC(C)C)ccc1 + [H]", "bond_dissociation_enthalpy_kj_per_mol": 462.7}
{"substituent": "aminomethyl", "molecule": "CC(=O)Oc1cccc(C(=O)NCCN)c1", "product": "CC(=O)Oc1[c]c(C(=O)NCCN)ccc1 + [H]", "bond_dissociation_enthalpy_kj_per_mol": 466.9}
{"substituent": "mercapto", "molecule": "CC(=O)Oc1cccc(C(=O)NCS)c1", "product": "CC(=O)Oc1[c]c(C(=O)NCS)ccc1 + [H]", "bond_dissociation_enthalpy_kj_per_mol": 464.1}
{"substituent": "cyano", "molecule": "CC(=O)Oc1cccc(C(=O)NCC#N)c1", "product": "CC(=O)Oc1[c]c(C(=O)NCC#N)ccc1 + [H]", "bond_dissociation_enthalpy_kj_per_mol": 462.3}
{"substituent": "H", "molecule": "CNC(=O)c1cccc(OC(C)=O)c1", "product": "CNC(=O)c1[c]c(OC(C)=O)ccc1 + [H]", "bond_dissociation_enthalpy_kj_per_mol": 461.3}
{"substituent": "formyl", "molecule": "CC(=O)Oc1cccc(C(=O)NCC=O)c1", "product": "CC(=O)Oc1[c]c(C(=O)NCC=O)ccc1 + [H]", "bond_dissociation_enthalpy_kj_per_mol": 466.2}